Bonds broken and formed (calculated, isolated molecules, 298.15 K, bond dissociation enthalpies in kcal/mol, machine-learned potential, ±0.6 kcal/mol):

CC(=O)OC1CC(C(C)=O)CCC1=O + N → CC(=O)ON + CC(=O)C1CCC(=O)CC1
Broken: O-C in CC(=O)OC1CC(C(C)=O)CCC1=O 81.6, N-H in N 107.2
Formed: O-N in CC(=O)ON 57.0, C-H in CC(=O)C1CCC(=O)CC1 92.6
ΔH = 188.8 - 149.6 = 39.2 kcal/mol